## Conformers (calculated, isolated molecules, atoms numbered as in the SMILES, hydrogens last, ±0.1 kcal/mol)

### N#CC/C=C\[C@H](C=O)Cc1ccccc1

conformer: shape, relative energy (kcal/mol)
1: C2-C3-C4-C5 135°; C4-C5-C6-C7 -142°; C5-C6-C7-O8 -124°; C5-C6-C9-C10 -68°; C6-C9-C10-C11 -80°, 0.00
2: C2-C3-C4-C5 63°; C4-C5-C6-C7 -135°; C5-C6-C7-O8 -120°; C5-C6-C9-C10 -70°; C6-C9-C10-C11 -81°, 0.07
3: C2-C3-C4-C5 -140°; C4-C5-C6-C7 -144°; C5-C6-C7-O8 -8°; C5-C6-C9-C10 -72°; C6-C9-C10-C11 93°, 0.15
4: C2-C3-C4-C5 -142°; C4-C5-C6-C7 -138°; C5-C6-C7-O8 -123°; C5-C6-C9-C10 -72°; C6-C9-C10-C11 -83°, 0.25
5: C2-C3-C4-C5 143°; C4-C5-C6-C7 44°; C5-C6-C7-O8 5°; C5-C6-C9-C10 67°; C6-C9-C10-C11 -92°, 1.62

### CC[C@H](Cl)CC1CC1

1: C1-C2-C3-Cl4 -62°; C2-C3-C5-C6 -173°; C3-C5-C6-C7 81°, 0.00
2: C1-C2-C3-Cl4 -62°; C2-C3-C5-C6 -67°; C3-C5-C6-C7 -148°, 0.40
3: C1-C2-C3-Cl4 -171°; C2-C3-C5-C6 -174°; C3-C5-C6-C7 151°, 0.59
4: C1-C2-C3-Cl4 67°; C2-C3-C5-C6 -60°; C3-C5-C6-C7 -148°, 0.63
5: C1-C2-C3-Cl4 -64°; C2-C3-C5-C6 57°; C3-C5-C6-C7 -161°, 0.68